Tautomers (calculated, gas phase, 298.15 K, machine-learned potential, ±1.7 kJ/mol):

tautomer A       tautomer B       ΔH (A to B) (kJ/mol)  ΔG (A to B) (kJ/mol)
O=C(CC=CO)B(O)O  O=CCCC(=O)B(O)O  -35.6                 -32.5
OC=CC=C(O)B(O)O  O=CCCC(=O)B(O)O  -30.5                 -28.4
O=CCC=C(O)B(O)O  O=CCCC(=O)B(O)O  -12.7                 -8.9